Calculated conformers (isolated molecules, atoms numbered as in the SMILES, hydrogens last, from a machine-learned potential, ±0.004 eV)

**C=C(C)CC[C@@H](Cl)c1ccncc1**

| conformer | shape | ΔE (eV) |
| --- | --- | --- |
| 1 | C1-C2-C4-C5 123°; C2-C4-C5-C6 -59°; C4-C5-C6-Cl7 176°; C5-C6-C8-C9 117° | 0.000 |
| 2 | C1-C2-C4-C5 -111°; C2-C4-C5-C6 61°; C4-C5-C6-Cl7 64°; C5-C6-C8-C9 106° | 0.010 |
| 3 | C1-C2-C4-C5 -17°; C2-C4-C5-C6 -65°; C4-C5-C6-Cl7 179°; C5-C6-C8-C9 107° | 0.032 |
| 4 | C1-C2-C4-C5 1°; C2-C4-C5-C6 180°; C4-C5-C6-Cl7 176°; C5-C6-C8-C9 118° | 0.044 |

**C=CO[C@@H](/C=C/CC)c1ccco1**

| conformer | shape | ΔE (eV) |
| --- | --- | --- |
| 1 | C1-C2-O3-C4 3°; C2-O3-C4-C5 162°; O3-C4-C5-C6 129°; C5-C6-C7-C8 3°; O3-C4-C9-C10 -39° | 0.000 |
| 2 | C1-C2-O3-C4 2°; C2-O3-C4-C5 166°; O3-C4-C5-C6 -124°; C5-C6-C7-C8 117°; O3-C4-C9-C10 -41° | 0.001 |
| 3 | C1-C2-O3-C4 0°; C2-O3-C4-C5 78°; O3-C4-C5-C6 -128°; C5-C6-C7-C8 -2°; O3-C4-C9-C10 109° | 0.022 |
| 4 | C1-C2-O3-C4 3°; C2-O3-C4-C5 165°; O3-C4-C5-C6 -2°; C5-C6-C7-C8 120°; O3-C4-C9-C10 -42° | 0.023 |
| 5 | C1-C2-O3-C4 1°; C2-O3-C4-C5 162°; O3-C4-C5-C6 0°; C5-C6-C7-C8 -118°; O3-C4-C9-C10 123° | 0.038 |

**CO[C@@H]1C[C@@H](SC)CC[C@@H](CCO)[C@@H](Oc2cccc(O)c2F)C1**

| conformer | shape | ΔE (eV) |
| --- | --- | --- |
| 1 | C1-O2-C3-C4 -159°; C4-C5-S6-C7 -166°; C9-C10-C11-C12 178°; C10-C11-C12-O13 53°; C11-C12-O13-H44 173° | 0.000 |
| 2 | C1-O2-C3-C4 -153°; C4-C5-S6-C7 -66°; C9-C10-C11-C12 -80°; C10-C11-C12-O13 176°; C11-C12-O13-H44 58° | 0.111 |
| 3 | C1-O2-C3-C4 -162°; C4-C5-S6-C7 -74°; C9-C10-C11-C12 -159°; C10-C11-C12-O13 -67°; C11-C12-O13-H44 -169° | 0.123 |
| 4 | C1-O2-C3-C4 -156°; C4-C5-S6-C7 65°; C9-C10-C11-C12 -65°; C10-C11-C12-O13 -55°; C11-C12-O13-H44 -179° | 0.145 |
| 5 | C1-O2-C3-C4 -157°; C4-C5-S6-C7 66°; C9-C10-C11-C12 -158°; C10-C11-C12-O13 -177°; C11-C12-O13-H44 -176° | 0.168 |

**CO[C@@H]1C[C@@H](SC)CC[C@@H](CCO)[C@H](Oc2cccc(O)c2F)C1**

| conformer | shape | ΔE (eV) |
| --- | --- | --- |
| 1 | C1-O2-C3-C4 -159°; C4-C5-S6-C7 -164°; C9-C10-C11-C12 78°; C10-C11-C12-O13 -56°; C11-C12-O13-H44 -176° | 0.000 |
| 2 | C1-O2-C3-C4 -80°; C4-C5-S6-C7 -71°; C9-C10-C11-C12 -63°; C10-C11-C12-O13 79°; C11-C12-O13-H44 175° | 0.016 |
| 3 | C1-O2-C3-C4 -158°; C4-C5-S6-C7 -70°; C9-C10-C11-C12 -74°; C10-C11-C12-O13 174°; C11-C12-O13-H44 178° | 0.028 |
| 4 | C1-O2-C3-C4 -65°; C4-C5-S6-C7 63°; C9-C10-C11-C12 -73°; C10-C11-C12-O13 -61°; C11-C12-O13-H44 -56° | 0.037 |
| 5 | C1-O2-C3-C4 -159°; C4-C5-S6-C7 -58°; C9-C10-C11-C12 -144°; C10-C11-C12-O13 -50°; C11-C12-O13-H44 -34° | 0.044 |

**CO[C@@H]1C[C@@H](SC)CC[C@H](CCO)[C@@H](Oc2cccc(O)c2F)C1**

| conformer | shape | ΔE (eV) |
| --- | --- | --- |
| 1 | C1-O2-C3-C4 -153°; C4-C5-S6-C7 -60°; C9-C10-C11-C12 87°; C10-C11-C12-O13 -172°; C11-C12-O13-H44 -175° | 0.000 |
| 2 | C1-O2-C3-C4 -78°; C4-C5-S6-C7 -59°; C9-C10-C11-C12 86°; C10-C11-C12-O13 -173°; C11-C12-O13-H44 -174° | 0.136 |
| 3 | C1-O2-C3-C4 -160°; C4-C5-S6-C7 -59°; C9-C10-C11-C12 55°; C10-C11-C12-O13 53°; C11-C12-O13-H44 175° | 0.150 |
| 4 | C1-O2-C3-C4 -65°; C4-C5-S6-C7 -64°; C9-C10-C11-C12 87°; C10-C11-C12-O13 -63°; C11-C12-O13-H44 -72° | 0.159 |
| 5 | C1-O2-C3-C4 -83°; C4-C5-S6-C7 -69°; C9-C10-C11-C12 176°; C10-C11-C12-O13 -50°; C11-C12-O13-H44 -64° | 0.194 |

**CCOC[C@@H](O)C[C@H]1COCN(C)[C@@H]1Br**

| conformer | shape | ΔE (eV) |
| --- | --- | --- |
| 1 | C1-C2-O3-C4 -179°; C2-O3-C4-C5 81°; O3-C4-C5-O6 49°; C4-C5-O6-H24 -34°; C4-C5-C7-C8 167°; C7 on C8 equatorial; C13 on N12 axial; Br15 on C14 equatorial; hydrogen bond O6-H···O3 2.14 Å | 0.000 |
| 2 | C1-C2-O3-C4 79°; C2-O3-C4-C5 -175°; O3-C4-C5-O6 56°; C4-C5-O6-H24 -45°; C4-C5-C7-C8 164°; C7 on C8 equatorial; C13 on N12 axial; Br15 on C14 equatorial; hydrogen bond O6-H···O3 2.18 Å | 0.007 |
| 3 | C1-C2-O3-C4 178°; C2-O3-C4-C5 82°; O3-C4-C5-O6 52°; C4-C5-O6-H24 -36°; C4-C5-C7-C8 -174°; C7 on C8 equatorial; C13 on N12 axial; Br15 on C14 equatorial; hydrogen bond O6-H···O3 2.19 Å | 0.039 |
| 4 | C1-C2-O3-C4 80°; C2-O3-C4-C5 -171°; O3-C4-C5-O6 58°; C4-C5-O6-H24 -45°; C4-C5-C7-C8 -174°; C7 on C8 equatorial; C13 on N12 axial; Br15 on C14 equatorial; hydrogen bond O6-H···O3 2.22 Å | 0.039 |
| 5 | C1-C2-O3-C4 179°; C2-O3-C4-C5 83°; O3-C4-C5-O6 53°; C4-C5-O6-H24 -38°; C4-C5-C7-C8 -175°; C7 on C8 equatorial; C13 on N12 equatorial; Br15 on C14 equatorial; hydrogen bond O6-H···O3 2.19 Å | 0.049 |